## Bonds broken and formed (calculated, gas phase, 298.15 K, bond dissociation enthalpies in kJ/mol, ±2 kJ/mol)

C#CCNC(=O)c1cccc(C2CC2)c1 + BrBr -> O=C(NCBr)c1cccc(C2CC2)c1 + C#CBr: ΔH 11 kJ/mol
  broken: C-C in C#CCNC(=O)c1cccc(C2CC2)c1 485, Br-Br in BrBr 192
  formed: C-Br in O=C(NCBr)c1cccc(C2CC2)c1 267, C-Br in C#CBr 399

Cc1cccc(F)c1F + Cl -> Fc1cccc(CCl)c1F + [H][H]: ΔH 78 kJ/mol
  broken: C-H in Cc1cccc(F)c1F 378, Cl-H in Cl 431
  formed: C-Cl in Fc1cccc(CCl)c1F 296, H-H in [H][H] 435

COCC=CN[N+](=O)[O-] + O -> COCC=CO + N[N+](=O)[O-]: ΔH 26 kJ/mol
  broken: C-N in COCC=CN[N+](=O)[O-] 444, O-H in O 496
  formed: C-O in COCC=CO 470, N-H in N[N+](=O)[O-] 444